## Electron affinities of radicals, calculated (gas phase, 298.15 K, machine-learned potential, ±1.8 kJ/mol)

radical: anion; electron affinity (kJ/mol)
- [CH2]C(=O)CCF: [CH2-]C(=O)CCF; 203
- CC(=O)[CH]CF: CC(=O)[CH-]CF; 210